Conformers, calculated (gas phase, atoms numbered as in the SMILES, hydrogens last, ±0.1 kcal/mol)

NCC/C=C\C(F)(F)F:

| conformer | shape | ΔE (kcal/mol) |
| --- | --- | --- |
| 1 | H10-N1-C2-C3 59°; N1-C2-C3-C4 65°; C2-C3-C4-C5 -115°; C4-C5-C6-F7 -180° | 0.00 |
| 2 | H10-N1-C2-C3 -71°; N1-C2-C3-C4 -64°; C2-C3-C4-C5 -132°; C4-C5-C6-F7 -176° | 0.13 |
| 3 | H10-N1-C2-C3 -177°; N1-C2-C3-C4 176°; C2-C3-C4-C5 107°; C4-C5-C6-F7 66° | 0.42 |
| 4 | H10-N1-C2-C3 -77°; N1-C2-C3-C4 58°; C2-C3-C4-C5 106°; C4-C5-C6-F7 -173° | 0.58 |

17
NCC/C=C\C(F)(F)F conformer 1, 0.00 kcal/mol
N 1.1671 -0.0834 -1.8943
C -0.0162 -0.9114 -1.7221
C -0.5898 -0.9671 -0.2981
C -1.0981 0.3700 0.1313
C -0.6370 1.1368 1.1196
C 0.4878 0.7473 2.0260
F 0.7269 1.7143 2.9179
F 0.2345 -0.3726 2.7180
F 1.6377 0.5323 1.3648
H 1.9123 -0.4137 -1.2950
H 0.9766 0.8674 -1.6045
H 0.2299 -1.9245 -2.0385
H -0.7866 -0.5487 -2.4052
H -1.4228 -1.6750 -0.2862
H 0.1677 -1.3436 0.3874
H -1.9199 0.7697 -0.4539
H -1.0702 2.1024 1.3328

17
NCC/C=C\C(F)(F)F conformer 2, 0.13 kcal/mol
N 0.6377 -1.9022 1.7499
C 0.0618 -0.5590 1.7233
C -0.5966 -0.2950 0.3721
C 0.4050 -0.3100 -0.7384
C 0.5342 0.5936 -1.7091
C -0.3441 1.7947 -1.8497
F -0.0422 2.4756 -2.9611
F -1.6472 1.4816 -1.9231
F -0.2197 2.6512 -0.8217
H -0.0992 -2.5948 1.7826
H 1.1945 -2.0332 2.5828
H 0.8704 0.1567 1.8740
H -0.6758 -0.3850 2.5131
H -1.3346 -1.0820 0.1882
H -1.1400 0.6467 0.4072
H 1.0964 -1.1431 -0.7249
H 1.2996 0.5042 -2.4651

17
NCC/C=C\C(F)(F)F conformer 3, 0.42 kcal/mol
N -2.6120 0.9285 -0.3320
C -1.1838 1.1457 -0.1235
C -0.3922 0.0361 -0.8087
C 1.0791 0.2802 -0.7076
C 1.9477 -0.3710 0.0654
C 1.5676 -1.5026 0.9666
F 1.1604 -2.5889 0.2930
F 2.6080 -1.8762 1.7190
F 0.5704 -1.1818 1.8071
H -3.1457 1.6880 0.0685
H -2.9070 0.0867 0.1457
H -0.8900 1.1850 0.9308
H -0.9211 2.1065 -0.5691
H -0.6624 -0.9232 -0.3690
H -0.6851 0.0077 -1.8589
H 1.4704 1.0921 -1.3102
H 2.9958 -0.1129 0.0831

17
NCC/C=C\C(F)(F)F conformer 4, 0.58 kcal/mol
N 1.3902 -1.0045 1.8989
C 0.2717 -1.3515 1.0223
C -0.6389 -0.1445 0.8017
C 0.1013 1.0115 0.2057
C 0.0313 1.4427 -1.0539
C -0.8436 0.8240 -2.0971
F -0.6026 1.3663 -3.2962
F -0.6495 -0.4989 -2.2188
F -2.1505 0.9940 -1.8459
H 2.0860 -0.4762 1.3885
H 1.8535 -1.8438 2.2185
H 0.5855 -1.7389 0.0479
H -0.3081 -2.1320 1.5133
H -1.4749 -0.4399 0.1711
H -1.0351 0.1633 1.7703
H 0.7729 1.5417 0.8704
H 0.6107 2.2868 -1.3966

NCC/C=C\C(F)F:

| conformer | shape | ΔE (kcal/mol) |
| --- | --- | --- |
| 1 | H9-N1-C2-C3 171°; N1-C2-C3-C4 66°; C2-C3-C4-C5 -95°; C4-C5-C6-F7 -116° | 0.00 |
| 2 | H9-N1-C2-C3 -56°; N1-C2-C3-C4 66°; C2-C3-C4-C5 -101°; C4-C5-C6-F7 111° | 0.65 |
| 3 | H9-N1-C2-C3 68°; N1-C2-C3-C4 -178°; C2-C3-C4-C5 -114°; C4-C5-C6-F7 125° | 1.52 |
| 4 | H9-N1-C2-C3 -167°; N1-C2-C3-C4 -59°; C2-C3-C4-C5 -106°; C4-C5-C6-F7 -123° | 1.61 |
| 5 | H9-N1-C2-C3 -61°; N1-C2-C3-C4 -175°; C2-C3-C4-C5 -115°; C4-C5-C6-F7 -121° | 1.68 |

17
NCC/C=C\C(F)F conformer 1, 0.00 kcal/mol
N 1.1143 0.3911 1.3999
C 1.7749 0.3393 0.0989
C 0.8810 -0.3874 -0.9043
C -0.3787 0.3791 -1.1790
C -1.5621 0.2193 -0.5833
C -1.8528 -0.7804 0.4787
F -2.7806 -1.6773 0.0351
F -2.4170 -0.1438 1.5465
H 1.7485 0.7366 2.1062
H 0.3319 1.0332 1.3730
H 2.6999 -0.2247 0.2145
H 2.0416 1.3256 -0.2993
H 1.4263 -0.5137 -1.8405
H 0.6650 -1.3808 -0.5149
H -0.2995 1.1674 -1.9196
H -2.4045 0.8438 -0.8527
H -0.9882 -1.3273 0.8408

17
NCC/C=C\C(F)F conformer 2, 0.65 kcal/mol
N 1.1159 1.4456 0.9945
C -0.1234 1.8579 0.3583
C -0.7345 0.8449 -0.6249
C -1.1817 -0.3907 0.0888
C -0.5543 -1.5668 0.1551
C 0.7152 -1.8966 -0.5411
F 1.7244 -2.0410 0.3693
F 0.5954 -3.0971 -1.1718
H 1.0002 0.5617 1.4734
H 1.8460 1.3114 0.3074
H -0.8504 2.0783 1.1420
H 0.0613 2.7932 -0.1698
H -1.5952 1.3042 -1.1158
H -0.0018 0.6240 -1.4010
H -2.0960 -0.2877 0.6635
H -0.9600 -2.3762 0.7484
H 1.0390 -1.1650 -1.2763

17
NCC/C=C\C(F)F conformer 3, 1.52 kcal/mol
N 1.5547 -2.3076 -0.4803
C 0.9949 -1.0282 -0.9035
C -0.2851 -0.7466 -0.1246
C -0.9282 0.5321 -0.5606
C -1.0813 1.6519 0.1476
C -0.6348 1.8488 1.5503
F 0.1683 2.9484 1.6231
F -1.7088 2.1069 2.3496
H 0.9535 -3.0670 -0.7722
H 2.4528 -2.4646 -0.9166
H 1.7243 -0.2490 -0.6814
H 0.7823 -0.9713 -1.9779
H -0.9863 -1.5670 -0.3029
H -0.0551 -0.7591 0.9384
H -1.2961 0.5423 -1.5812
H -1.5635 2.5166 -0.2900
H -0.0917 1.0134 1.9824

17
NCC/C=C\C(F)F conformer 4, 1.61 kcal/mol
N -2.5447 -0.1430 -0.3650
C -1.3152 -0.7417 -0.8801
C -0.3181 -0.9823 0.2519
C 0.0407 0.2873 0.9617
C 1.1798 0.9770 0.8744
C 2.3510 0.5973 0.0446
F 3.4617 0.4950 0.8278
F 2.6131 1.5822 -0.8628
H -3.2712 -0.1786 -1.0665
H -2.3998 0.8361 -0.1553
H -1.5730 -1.7017 -1.3260
H -0.8309 -0.1389 -1.6566
H -0.7788 -1.6624 0.9694
H 0.5629 -1.4779 -0.1532
H -0.7319 0.6911 1.6060
H 1.3109 1.8951 1.4328
H 2.2437 -0.3346 -0.5030

NCC/C=C/F:

| conformer | shape | ΔE (kcal/mol) |
| --- | --- | --- |
| 1 | H7-N1-C2-C3 -179°; N1-C2-C3-C4 66°; C2-C3-C4-C5 -113° | 0.00 |
| 2 | H7-N1-C2-C3 -55°; N1-C2-C3-C4 63°; C2-C3-C4-C5 -114° | 0.33 |
| 3 | H7-N1-C2-C3 177°; N1-C2-C3-C4 179°; C2-C3-C4-C5 118° | 0.85 |
| 4 | H7-N1-C2-C3 172°; N1-C2-C3-C4 -63°; C2-C3-C4-C5 -124° | 0.85 |
| 5 | H7-N1-C2-C3 -66°; N1-C2-C3-C4 -177°; C2-C3-C4-C5 -117° | 0.87 |

14
NCC/C=C/F conformer 1, 0.00 kcal/mol
N 0.3437 1.0297 1.4399
C 0.8915 -0.2684 1.0606
C -0.0694 -0.9779 0.1135
C -0.1968 -0.2589 -1.1928
C -1.3200 0.3294 -1.5750
F -1.4108 0.9895 -2.7434
H 0.9779 1.5162 2.0582
H 0.2317 1.6098 0.6182
H 1.0049 -0.8647 1.9657
H 1.8784 -0.2074 0.5846
H -1.0452 -1.0503 0.5950
H 0.2919 -1.9927 -0.0632
H 0.6688 -0.1940 -1.8417
H -2.2466 0.3397 -1.0196

14
NCC/C=C/F conformer 2, 0.33 kcal/mol
N 0.6273 1.7745 0.4579
C 0.8815 0.9354 -0.7039
C 0.5649 -0.5544 -0.5253
C -0.8876 -0.7935 -0.2653
C -1.3389 -1.2740 0.8831
F -2.6510 -1.4594 1.1085
H -0.3295 1.6584 0.7671
H 1.2139 1.4874 1.2310
H 0.2968 1.3273 -1.5379
H 1.9304 1.0469 -0.9777
H 0.8679 -1.0905 -1.4282
H 1.1597 -0.9519 0.3004
H -1.6052 -0.5390 -1.0363
H -0.7303 -1.5670 1.7265

14
NCC/C=C/F conformer 3, 0.85 kcal/mol
N -2.0820 1.1157 0.2102
C -0.7811 0.6117 0.6413
C -0.0142 0.0760 -0.5595
C 1.3431 -0.4293 -0.1878
C 1.6954 -1.6944 -0.3537
F 2.9151 -2.1422 -0.0080
H -2.6205 1.4343 1.0038
H -1.9604 1.9167 -0.3962
H -0.9481 -0.2006 1.3490
H -0.1664 1.3626 1.1528
H 0.0850 0.8795 -1.2953
H -0.6005 -0.7136 -1.0303
H 2.0617 0.2562 0.2444
H 1.0729 -2.4724 -0.7707

14
NCC/C=C/F conformer 4, 0.85 kcal/mol
N -1.0866 -1.6907 0.1458
C 0.2085 -1.2448 -0.3643
C 0.6700 -0.0031 0.3907
C -0.2511 1.1598 0.1987
C 0.1764 2.3237 -0.2642
F -0.6561 3.3653 -0.4455
H -1.4636 -2.4262 -0.4353
H -0.9797 -2.0806 1.0734
H 0.0854 -0.9957 -1.4186
H 0.9890 -2.0106 -0.2974
H 1.6785 0.2617 0.0682
H 0.7339 -0.2506 1.4547
H -1.2996 1.0295 0.4285
H 1.1950 2.5623 -0.5347

NCC/C=C/ON=O:

| conformer | shape | ΔE (kcal/mol) |
| --- | --- | --- |
| 1 | H9-N1-C2-C3 180°; N1-C2-C3-C4 -65°; C2-C3-C4-C5 113°; C4-C5-O6-N7 -178°; C5-O6-N7-O8 -180° | 0.00 |
| 2 | H9-N1-C2-C3 -55°; N1-C2-C3-C4 64°; C2-C3-C4-C5 -114°; C4-C5-O6-N7 178°; C5-O6-N7-O8 -180° | 0.33 |
| 3 | H9-N1-C2-C3 -176°; N1-C2-C3-C4 -179°; C2-C3-C4-C5 -118°; C4-C5-O6-N7 180°; C5-O6-N7-O8 180° | 0.86 |
| 4 | H9-N1-C2-C3 -70°; N1-C2-C3-C4 -63°; C2-C3-C4-C5 -124°; C4-C5-O6-N7 -179°; C5-O6-N7-O8 180° | 0.87 |
| 5 | H9-N1-C2-C3 58°; N1-C2-C3-C4 -178°; C2-C3-C4-C5 -117°; C4-C5-O6-N7 179°; C5-O6-N7-O8 -180° | 0.90 |

16
NCC/C=C/ON=O conformer 1, 0.00 kcal/mol
N -2.0362 0.5422 -0.4459
C -1.2867 -0.0756 -1.5349
C -0.1604 -0.9309 -0.9652
C 0.8651 -0.1049 -0.2544
C 1.0603 -0.1759 1.0574
O 2.0000 0.6247 1.6720
N 2.0552 0.3143 3.0835
O 2.8444 0.9845 3.6172
H -2.7860 1.1145 -0.8088
H -1.4290 1.1535 0.0850
H -1.9689 -0.7136 -2.0964
H -0.8608 0.6479 -2.2416
H -0.5900 -1.6608 -0.2779
H 0.3138 -1.4790 -1.7817
H 1.4549 0.5978 -0.8318
H 0.5243 -0.8386 1.7236

16
NCC/C=C/ON=O conformer 2, 0.33 kcal/mol
N 0.5125 1.4476 -1.7237
C 1.3118 1.4891 -0.5080
C 0.6448 0.9042 0.7432
C 0.3743 -0.5594 0.6075
C -0.8524 -1.0662 0.5582
O -1.0492 -2.4221 0.4066
N -2.4664 -2.7141 0.4373
O -2.6491 -3.8577 0.3152
H 0.2091 0.4997 -1.9079
H -0.3273 2.0005 -1.6095
H 2.2433 0.9532 -0.6989
H 1.5812 2.5277 -0.3166
H -0.2887 1.4382 0.9362
H 1.2988 1.0775 1.6018
H 1.2189 -1.2330 0.5182
H -1.7615 -0.4852 0.6405

16
NCC/C=C/ON=O conformer 3, 0.86 kcal/mol
N 2.6812 1.3289 0.1491
C 1.5319 0.5831 0.6540
C 0.3371 0.7913 -0.2667
C -0.8805 0.0663 0.2096
C -1.4633 -0.8909 -0.5019
O -2.5781 -1.5463 -0.0235
N -3.0163 -2.5269 -0.9895
O -3.9580 -3.0911 -0.5992
H 3.4971 1.1517 0.7185
H 2.5020 2.3233 0.2027
H 1.2468 0.8536 1.6782
H 1.7925 -0.4755 0.6645
H 0.1263 1.8636 -0.3241
H 0.6060 0.4675 -1.2726
H -1.2944 0.3221 1.1777
H -1.1302 -1.2206 -1.4769

16
NCC/C=C/ON=O conformer 4, 0.87 kcal/mol
N 1.1170 1.9215 -1.2425
C -0.2645 1.6860 -0.8276
C -0.2903 0.9250 0.4936
C 0.3220 -0.4347 0.3822
C -0.3369 -1.5389 0.7094
O 0.2625 -2.7770 0.5811
N -0.6602 -3.8063 0.9768
O -0.1692 -4.8598 0.8715
H 1.5525 2.5985 -0.6294
H 1.1475 2.3128 -2.1736
H -0.8482 2.6068 -0.7184
H -0.7471 1.0823 -1.5966
H 0.2535 1.5144 1.2386
H -1.3204 0.8454 0.8455
H 1.3310 -0.5065 -0.0005
H -1.3492 -1.5694 1.0897